Computed bonds broken and formed (isolated molecules, 298.15 K, bond dissociation enthalpies in kcal/mol, machine-learned potential, ±0.4 kcal/mol)

COCSCCl + hydrogen chloride, Cl → ClCSCCl + methanol, CO
Broken: C-O in COCSCCl 80.9, Cl-H in hydrogen chloride, Cl 103.0
Formed: C-Cl in ClCSCCl 77.2, O-H in methanol, CO 104.7
ΔH = 183.9 - 181.9 = 2.0 kcal/mol